Conformers (computed, isolated molecules, atoms numbered as in the SMILES, hydrogens last, machine-learned potential, ±0.004 eV)

C=CCC(=O)CCC(=O)CC(=O)O:

conformer: shape, ΔE (eV)
- 1: C1-C2-C3-C4 125°; C2-C3-C4-O5 7°; C3-C4-C6-C7 -179°; C4-C6-C7-C8 -64°; C6-C7-C8-O9 -40°, 0.000
- 2: C1-C2-C3-C4 -9°; C2-C3-C4-O5 98°; C3-C4-C6-C7 178°; C4-C6-C7-C8 -62°; C6-C7-C8-O9 -39°, 0.002
- 3: C1-C2-C3-C4 126°; C2-C3-C4-O5 50°; C3-C4-C6-C7 -177°; C4-C6-C7-C8 -65°; C6-C7-C8-O9 -42°, 0.014
- 4: C1-C2-C3-C4 132°; C2-C3-C4-O5 20°; C3-C4-C6-C7 -168°; C4-C6-C7-C8 79°; C6-C7-C8-O9 103°, 0.033
- 5: C1-C2-C3-C4 -128°; C2-C3-C4-O5 -16°; C3-C4-C6-C7 171°; C4-C6-C7-C8 173°; C6-C7-C8-O9 -9°, 0.068

C=CCC(=O)CCC(=O)CF:

- 1: C1-C2-C3-C4 -129°; C2-C3-C4-O5 -14°; C3-C4-C6-C7 165°; C4-C6-C7-C8 -66°; C6-C7-C8-O9 -10°, 0.000
- 2: C1-C2-C3-C4 119°; C2-C3-C4-O5 103°; C3-C4-C6-C7 167°; C4-C6-C7-C8 -65°; C6-C7-C8-O9 -12°, 0.007
- 3: C1-C2-C3-C4 115°; C2-C3-C4-O5 95°; C3-C4-C6-C7 179°; C4-C6-C7-C8 68°; C6-C7-C8-O9 18°, 0.011
- 4: C1-C2-C3-C4 128°; C2-C3-C4-O5 -1°; C3-C4-C6-C7 167°; C4-C6-C7-C8 -66°; C6-C7-C8-O9 -12°, 0.016
- 5: C1-C2-C3-C4 -128°; C2-C3-C4-O5 -9°; C3-C4-C6-C7 179°; C4-C6-C7-C8 66°; C6-C7-C8-O9 24°, 0.019

C=CCC(=O)CCC(=O)Cl:

- 1: C1-C2-C3-C4 127°; C2-C3-C4-O5 14°; C3-C4-C6-C7 -163°; C4-C6-C7-C8 69°; C6-C7-C8-O9 4°, 0.000
- 2: C1-C2-C3-C4 118°; C2-C3-C4-O5 103°; C3-C4-C6-C7 165°; C4-C6-C7-C8 -68°; C6-C7-C8-O9 -6°, 0.001
- 3: C1-C2-C3-C4 114°; C2-C3-C4-O5 123°; C3-C4-C6-C7 -161°; C4-C6-C7-C8 68°; C6-C7-C8-O9 2°, 0.008
- 4: C1-C2-C3-C4 127°; C2-C3-C4-O5 -1°; C3-C4-C6-C7 166°; C4-C6-C7-C8 -69°; C6-C7-C8-O9 -6°, 0.016
- 5: C1-C2-C3-C4 -114°; C2-C3-C4-O5 -90°; C3-C4-C6-C7 -172°; C4-C6-C7-C8 -178°; C6-C7-C8-O9 -1°, 0.032

C=CCC(=O)CCC(=O)N(C)C:

- 1: C1-C2-C3-C4 -127°; C2-C3-C4-O5 -9°; C3-C4-C6-C7 144°; C4-C6-C7-C8 -64°; C6-C7-C8-O9 -4°, 0.000
- 2: C1-C2-C3-C4 129°; C2-C3-C4-O5 11°; C3-C4-C6-C7 -144°; C4-C6-C7-C8 66°; C6-C7-C8-O9 3°, 0.001
- 3: C1-C2-C3-C4 114°; C2-C3-C4-O5 120°; C3-C4-C6-C7 -143°; C4-C6-C7-C8 64°; C6-C7-C8-O9 4°, 0.012
- 4: C1-C2-C3-C4 124°; C2-C3-C4-O5 122°; C3-C4-C6-C7 154°; C4-C6-C7-C8 -65°; C6-C7-C8-O9 -4°, 0.023
- 5: C1-C2-C3-C4 -114°; C2-C3-C4-O5 -88°; C3-C4-C6-C7 -172°; C4-C6-C7-C8 -178°; C6-C7-C8-O9 1°, 0.069